Calculated conformers (gas phase, atoms numbered as in the SMILES, hydrogens last, ±0.1 kcal/mol)

**C1CS[C@@H]2CC[C@@H]3OCC[C@@]32C1**

conformer: shape, energy above the lowest (kcal/mol)
1: C5 on C4 equatorial; C10 on C11 axial; C7 on C11 equatorial, 0.00
2: differs in other angles, 3.49

**C1CS[C@@H]2CCC[C@@H]2C1**

1: C5 on C4 equatorial; C7 on C8 axial, 0.00
2: differs in other angles, 2.87

**C1CS[C@@H]2CCC[C@H]2C1**

1: C5 on C4 equatorial; C7 on C8 equatorial, 0.00
2: differs in other angles, 4.86